Conformers of O=C1C[C@@H](CO)CCN1C1CC1 (computed, gas phase, atoms numbered as in the SMILES, hydrogens last, from a machine-learned potential, ±0.4 kJ/mol):

| conformer | shape | relative energy (kJ/mol) |
| --- | --- | --- |
| 1 | C3-C4-C5-O6 -176°; C4-C5-O6-H18 179°; C8-N9-C10-C11 134° | 0.00 |
| 2 | C3-C4-C5-O6 -178°; C4-C5-O6-H18 71°; C8-N9-C10-C11 135° | 1.09 |
| 3 | C3-C4-C5-O6 63°; C4-C5-O6-H18 -176°; C8-N9-C10-C11 135° | 1.53 |
| 4 | C3-C4-C5-O6 177°; C4-C5-O6-H18 176°; C8-N9-C10-C11 -65° | 2.06 |
| 5 | C3-C4-C5-O6 64°; C4-C5-O6-H18 -78°; C8-N9-C10-C11 135° | 2.82 |